Reaction enthalpies from bond strengths, calculated (gas phase, 298.15 K, bond dissociation enthalpies in kJ/mol, machine-learned potential, ±2 kJ/mol)

NNc1cccc(F)c1 + water, O → hydroxylamine, NO + Nc1cccc(F)c1; broken N-N in NNc1cccc(F)c1 230, O-H in water, O 496; formed N-O in hydroxylamine, NO 266, N-H in Nc1cccc(F)c1 384; ΔH 726 - 650 = 76 kJ/mol